# Tautomers (computed, gas phase, 298.15 K, ±0.5 kcal/mol)

| tautomer A | tautomer B | ΔH (A to B) (kcal/mol) | ΔG (A to B) (kcal/mol) |
| --- | --- | --- | --- |
| C=C(O)OC=C=CC1CO1 | CC(=O)OC=C=CC1CO1 | -26.1 | -26.8 |
| COC1CCCC(=C(O)O)N1 | COC1CCCC(C(=O)O)N1 | -24.4 | -23.8 |
| CC(C)=C(N)C(O)NCO | CC(C)C(N)C(=O)NCO | -24.2 | -24.6 |
| CC(C)C(=N)C(O)NCO | CC(C)C(N)C(=O)NCO | -22.8 | -22.4 |
| CC(C)C(N)C(O)=NCO | CC(C)C(N)C(=O)NCO | -15.9 | -15.6 |
| CC(C)C(N)=C(O)NCO | CC(C)C(N)C(=O)NCO | -23.5 | -23.4 |
| COC(=O)c1ccc(N=C(C)O)s1 | COC(=O)c1ccc(NC(C)=O)s1 | -10.0 | -10.4 |
| COC(=O)C1C=CC(=NC(C)=O)S1 | COC(=O)c1ccc(NC(C)=O)s1 | -15.2 | -15.9 |
| C=C(O)N=C1C=CC(C(=O)OC)S1 | COC(=O)c1ccc(NC(C)=O)s1 | -33.6 | -34.4 |
| C=C(O)N=C1C=CC(=C(O)OC)S1 | COC(=O)c1ccc(NC(C)=O)s1 | -51.8 | -52.3 |
| COc1ncnc(=O)[nH]1 | COc1ncnc(O)n1 | -0.3 | 0.1 |
| COc1nc[nH]c(=O)n1 | COc1ncnc(O)n1 | 0.8 | 1.0 |
| COc1nc(=O)nc[nH]1 | COc1ncnc(O)n1 | -8.1 | -7.3 |
| C=C(O)C1C=CC(C(C)(C)C)=N1 | CC(=O)c1ccc(C(C)(C)C)[nH]1 | -30.8 | -31.7 |
| CC(=O)C1=CCC(C(C)(C)C)=N1 | CC(=O)c1ccc(C(C)(C)C)[nH]1 | -18.6 | -18.6 |
| CC(O)=C1C=CC(C(C)(C)C)=N1 | CC(=O)c1ccc(C(C)(C)C)[nH]1 | -14.0 | -14.7 |
| CC(=O)C1C=CC(C(C)(C)C)=N1 | CC(=O)c1ccc(C(C)(C)C)[nH]1 | -19.8 | -20.0 |
| OC1=CC(C(F)(F)F)CCN1c1ccccc1 | O=C1CC(C(F)(F)F)CCN1c1ccccc1 | -20.7 | -20.7 |
| N=C(O)c1cccc(C(=N)O)c1 | NC(=O)c1cccc(C(N)=O)c1 | -23.4 | -24.1 |
| N=C(O)c1cccc(C(N)=O)c1 | NC(=O)c1cccc(C(N)=O)c1 | -11.7 | -12.1 |
| COC1=Nc2ncnc(Cl)c2NC1=CCO | COc1nc2ncnc(Cl)c2nc1CCO | -10.6 | -9.9 |
| O=[N+]([O-])c1ccc(C2CCC=C2O)cc1 | O=C1CCCC1c1ccc([N+](=O)[O-])cc1 | -10.6 | -10.3 |
| O=[N+]([O-])c1ccc(C2=C(O)CCC2)cc1 | O=C1CCCC1c1ccc([N+](=O)[O-])cc1 | -6.2 | -6.1 |
| C=C(O)Oc1cc(=O)nc(O)[nH]1 | CC(=O)Oc1cc(=O)[nH]c(=O)[nH]1 | -42.1 | -42.1 |
| C=C(O)Oc1cc(=O)[nH]c(=O)[nH]1 | CC(=O)Oc1cc(=O)[nH]c(=O)[nH]1 | -23.9 | -24.1 |
| C=C(O)Oc1cc(=O)[nH]c(O)n1 | CC(=O)Oc1cc(=O)[nH]c(=O)[nH]1 | -32.1 | -32.9 |
| C=C(O)Oc1cc(O)[nH]c(=O)n1 | CC(=O)Oc1cc(=O)[nH]c(=O)[nH]1 | -33.3 | -34.1 |
| N=C(O)c1oc(Br)cc1Cc1ccccc1 | NC(=O)c1oc(Br)cc1Cc1ccccc1 | -13.3 | -13.8 |